## Bond dissociation enthalpies, computed (isolated molecules, 298.15 K, ±2 kJ/mol)

### C=CC1C2CCCC12

bond	radicals formed	bond dissociation enthalpy (kJ/mol)
C-H	C=C[C]1C2CCCC12 + [H] (hydrogen atom)	391.9
C-H	C=CC1C2[CH]CCC21 + [H] (hydrogen atom)	401.0
C-H	C=CC1C2C[CH]CC12 + [H] (hydrogen atom)	407.1
C-H	C=[C]C1C2CCCC12 + [H] (hydrogen atom)	443.4
C-C	[CH]=C (vinyl radical) + [CH]1C2CCCC12	451.6
C-H	C=CC1[C]2CCCC21 + [H] (hydrogen atom)	461.3
C-H	[CH]=CC1C2CCCC12 + [H] (hydrogen atom)	463.8

### C=CCC1C2CCCC12

bond	radicals formed	bond dissociation enthalpy (kJ/mol)
C-C	[CH2]C=C (allyl radical) + [CH]1C2CCCC12	344.8
C-H	C=C[CH]C1C2CCCC12 + [H] (hydrogen atom)	358.5
C-H	C=CCC1C2[CH]CCC21 + [H] (hydrogen atom)	403.6
C-C	[CH]=C (vinyl radical) + [CH2]C1C2CCCC12	406.9
C-H	C=CCC1C2C[CH]CC21 + [H] (hydrogen atom)	407.0
C-H	C=CC[C]1C2CCCC12 + [H] (hydrogen atom)	440.0
C-H	C=[C]CC1C2CCCC12 + [H] (hydrogen atom)	450.0
C-H	C=CCC1[C]2CCCC21 + [H] (hydrogen atom)	457.1
C-H	[CH]=CCC1C2CCCC12 + [H] (hydrogen atom)	464.8